**Computed isomers (gas phase, 298.15 K)**

C8H12 (±0.8 kJ/mol):

isomer: enthalpy above the lowest of these (kJ/mol)
- C(=C/C1CC1)/C1CC1: 0.0
- C(=C\C1CC1)/C1CC1: 0.6

C9H18N2O3S (±1 kJ/mol):

- CS[C@H]1CCC[C@@](N(C)C)([N+](=O)[O-])[C@H]1O: 0.0
- CS[C@H]1CCC[C@](N(C)C)([N+](=O)[O-])[C@H]1O: 1.1
- CS[C@H]1CCC[C@@](N(C)C)([N+](=O)[O-])[C@@H]1O: 10.7
- CS[C@H]1CCC[C@](N(C)C)([N+](=O)[O-])[C@@H]1O: 17.0

C12H8F3N3O2 (±4 kJ/mol):

- CC(=O)c1c(C(F)(F)F)ncc2cc(C(N)=O)cnc12: 0.0
- O=C(Nc1ccnc(OC(F)(F)F)c1)c1ccncc1: 14.7
- O=C(Nc1cnccc1OC(F)(F)F)c1cccnc1: 42.1
- CCC(=O)c1ncc2nc(C(F)(F)F)cc(C=O)c2n1: 87.8

C18H20 (±1.2 kJ/mol):

- c1ccc([C@H]2CCCC[C@@H]2c2ccccc2)cc1: 0.0
- c1ccc([C@@H]2CCCC[C@@H]2c2ccccc2)cc1: 18.4

C4H7FO5S (±2 kJ/mol):

- CS(=O)(=O)COC(=O)[C@H](O)F: 0.0
- CS(=O)(=O)[C@H](O)C(=O)OCF: 2.3

C2H4BN3O3 (±1.7 kJ/mol):

- N#CNC(=O)NB(O)O: 0.0
- OB(O)n1cnnc1O: 90.2
- Nc1noc(B(O)O)n1: 228.8
- [N-]=[N+]=NC(=O)CB(O)O: 256.9
- COB(O)c1nnno1: 389.3

C5H9NO4 (±0.8 kJ/mol):

- C=CC[C@H](O)[C@@H](O)[N+](=O)[O-]: 0.0
- C=CC[C@H](O)[C@H](O)[N+](=O)[O-]: 0.9

C14H18N4O3S (±1.3 kJ/mol):

- CC(=O)N[C@]1(/C=N/O)CCSC[C@]1(C=O)/C=N/c1ccc[nH]1: 0.0
- CC(=O)N[C@]1(/C=N/O)CCSC[C@@]1(C=O)/C=N/c1ccc[nH]1: 1.0
- CC(=O)N[C@]1(/C=N\O)CCSC[C@]1(C=O)/C=N/c1ccc[nH]1: 7.0
- CC(=O)N[C@]1(/C=N/O)CCSC[C@]1(C=O)/C=N\c1ccc[nH]1: 37.5